Calculated isomers (gas phase, 298.15 K):

C8H14F2O3 (±0.6 kcal/mol)

isomer: enthalpy above the lowest of these (kcal/mol)
- COCCC(=O)O[C@H](C)CC(F)F: 11.3
- COCC[C@H](C)OC(=O)CC(F)F: 12.1
- CC(C)O[C@]1(F)C[C@](O)(F)O[C@H]1C: 0.0
- C[C@H](CC(F)F)OC(=O)CCCO: 1.5
- C[C@H](CCCO)OC(=O)CC(F)F: 3.2

C7H9F3O (±0.2 kcal/mol)

- C=C[C@H]1CO[C@H](C(F)(F)F)C1: 0.1
- C=C[C@H]1CO[C@@H](C(F)(F)F)C1: 0.0

C9H10N4O5S (±0.3 kcal/mol)

- COC(=O)[C@H]1CO[C@H](/N=C(\C(=O)O)c2nnns2)C1: 3.0
- COC(=O)[C@H]1CO[C@H](/N=C(/C(=O)O)c2nnns2)C1: 0.4
- COC(=O)[C@H]1CO[C@@H](/N=C(\C(=O)O)c2nnns2)C1: 3.9
- COC(=O)[C@H]1CO[C@@H](/N=C(/C(=O)O)c2nnns2)C1: 0.0

C16H16N4O3 (±1 kcal/mol)

- O=C(Nc1ccc[nH]1)c1cccc2c(OCCCO)ncnc12: 3.8
- OCCc1c(CO)ccnc1[C@H](O)c1ccc2cnnnc2c1: 64.8
- CC(=O)c1cc[nH]c1C(C)(C)CC(=O)c1nccc2nnoc12: 56.6
- NC(=O)[C@H]1CCN[C@@H]1[C@@H](O)c1c2ccccc2nc2ocnc12: 0.0

C7H9F2NO (±0.5 kcal/mol)

- O=C(CC1CC1)/N=C/C(F)F: 41.5
- CN(C)c1ccc(C(F)F)o1: 32.8
- NC(=O)[C@H]1CCC=C1C(F)F: 3.1
- NC(=O)/C=C(\C(F)F)C1CC1: 27.7
- C=CCC[C@](O)(C#N)C(F)F: 32.4
- NC(=O)/C(=C\C(F)F)C1CC1: 27.4
- CC(=O)C/C=C/C=N/C(F)F: 27.6
- C=C(C)C[C@](O)(C#N)C(F)F: 29.0
- N#C[C@](O)(CC1CC1)C(F)F: 37.9
- NC(=O)C1=CCC[C@H]1C(F)F: 0.0
- C=C(/C=C\NC(C)=O)C(F)F: 18.2

C5H10N2O4S (±0.2 kcal/mol)

- NS(=O)(=O)[C@H]1CCC[C@@H]1[N+](=O)[O-]: 0.0
- NS(=O)(=O)[C@H]1CCC[C@H]1[N+](=O)[O-]: 2.6